A distorted molecule, calculated positions (Å) and forces (eV/Å, ±0.009). Atoms in the order of the SMILES, hydrogens last

# O=CCC[C@H](Cl)CC(=O)O

Energy above the relaxed shape: 4.399 eV

atom x y z Fx Fy Fz
O1 -1.756 -1.822 2.349 3.911 -2.640 -1.774
C2 -0.783 -2.485 1.841 -2.443 2.320 -0.181
C3 0.234 -1.871 0.783 -0.233 0.873 4.257
C4 -0.156 -0.293 0.772 1.470 -6.621 -13.864
C5 0.966 0.276 -0.414 -0.174 6.681 12.930
Cl6 2.666 0.370 0.354 -1.096 -0.583 -0.648
C7 0.663 1.654 -0.753 -2.444 4.440 1.429
C8 -0.581 1.788 -1.609 -3.815 -4.061 -3.866
O9 -1.096 0.748 -2.250 2.542 4.976 3.128
O10 -1.189 3.020 -1.702 5.940 -1.171 3.997
H11 -0.606 -3.551 2.058 -0.310 0.174 0.366
H12 0.255 -2.457 -0.150 -0.219 0.610 0.256
H13 1.262 -2.053 1.355 -1.803 0.524 -1.423
H14 -0.079 0.117 1.586 0.536 4.443 8.446
H15 -1.108 -0.264 0.135 1.023 0.423 1.633
H16 0.908 -0.284 -1.099 -0.068 -7.936 -9.433
H17 0.398 2.337 0.205 0.700 -1.686 -1.810
H18 1.447 2.246 -1.206 0.357 -0.188 -0.376
H19 -1.908 3.108 -2.214 -3.871 -0.576 -3.064